**Computed geometry (isolated molecules, Å, at the energy minimum)**

29
C9H9ClN6O2S2
C -2.01 -1.40 1.88
N -1.28 0.76 -3.53
N 0.14 -1.46 -0.93
C 2.06 1.05 2.53
N 0.93 -2.36 -1.67
N 0.72 2.56 0.62
H 2.73 -0.92 3.59
C -0.53 2.11 -1.70
C -0.26 -0.27 -1.60
C -1.15 1.93 -2.96
H -1.25 -1.46 2.65
H -0.97 -1.28 -3.33
C -0.84 -0.33 -2.84
N 0.12 3.58 -0.06
H -2.71 -0.60 2.10
H -2.53 -2.35 1.80
N -0.45 3.38 -1.19
S 3.42 0.20 3.33
H -1.52 2.81 -3.48
C -0.52 -1.94 0.18
C -0.04 0.99 -1.01
Cl 0.67 1.32 3.61
S 1.57 0.11 1.07
O -1.41 -1.05 0.63
H 1.83 -2.42 -1.20
H 2.41 2.03 2.22
C 0.66 1.32 0.19
O -0.29 -3.02 0.67
H 0.51 -3.28 -1.58
SMILES: COC(=O)N(N)c1cncc2nnnc(S[C@H](S)Cl)c12

16
C3H5N5O2S
H -0.20 2.65 -2.03
O 1.09 1.24 -0.27
H -2.08 -1.18 0.64
C -0.15 1.69 -2.54
N -0.29 -0.47 0.27
O -0.58 0.64 -1.66
H 0.87 1.51 -2.88
N 0.76 -1.71 3.37
C 0.36 -0.70 1.46
N 1.70 -0.85 3.42
H -0.84 1.67 -3.38
N -1.39 -1.28 -0.09
S 1.71 0.15 2.06
N -0.03 -1.66 2.26
H -1.07 -2.24 -0.06
C 0.14 0.54 -0.57
SMILES: COC(=O)N(N)c1nnns1

16
C3H5N5O3
H -1.35 -2.53 1.66
N 2.18 -0.45 -0.02
N 3.05 1.22 1.18
N 0.05 1.79 -1.50
C -1.72 -1.87 0.89
C -0.91 -0.10 -0.36
N 1.95 1.63 0.74
N 0.19 0.70 -0.64
H -0.19 1.44 -2.42
H -2.01 -2.44 0.01
O -0.62 -1.00 0.57
C 1.41 0.60 0.00
H -2.57 -1.30 1.24
O -1.97 0.05 -0.91
O 3.24 -0.09 0.74
H -0.73 2.35 -1.18
SMILES: COC(=O)N(N)c1nnon1